Conformers, calculated (gas phase, atoms numbered as in the SMILES, hydrogens last, ±0.1 kcal/mol)

**FC[C@@H](CCCl)Cc1ccccc1**

conformer,shape,relative energy (kcal/mol)
1,F1-C2-C3-C4 -64°; C2-C3-C4-C5 -179°; C3-C4-C5-Cl6 57°; C2-C3-C7-C8 59°; C3-C7-C8-C9 77°,0.00
2,F1-C2-C3-C4 -57°; C2-C3-C4-C5 -53°; C3-C4-C5-Cl6 -58°; C2-C3-C7-C8 63°; C3-C7-C8-C9 -105°,0.01
3,F1-C2-C3-C4 -56°; C2-C3-C4-C5 -51°; C3-C4-C5-Cl6 -58°; C2-C3-C7-C8 174°; C3-C7-C8-C9 108°,0.52
4,F1-C2-C3-C4 179°; C2-C3-C4-C5 -170°; C3-C4-C5-Cl6 177°; C2-C3-C7-C8 -61°; C3-C7-C8-C9 89°,1.20
5,F1-C2-C3-C4 58°; C2-C3-C4-C5 179°; C3-C4-C5-Cl6 57°; C2-C3-C7-C8 59°; C3-C7-C8-C9 -111°,1.21

**NNc1ccccc1**

conformer,shape,relative energy (kcal/mol)
1,H9-N1-N2-C3 34°; N1-N2-C3-C4 -158°,0.00
2,H9-N1-N2-C3 -91°; N1-N2-C3-C4 159°,1.15

**COc1oncc1SC[C@@]12CC[C@@H](C#N)C[C@@H]1C2**

conformer,shape,relative energy (kcal/mol)
1,C1-O2-C3-O4 2°; C6-C7-S8-C9 -76°; C7-S8-C9-C10 -67°; S8-C9-C10-C11 -62°,0.00
2,C1-O2-C3-O4 7°; C6-C7-S8-C9 112°; C7-S8-C9-C10 -64°; S8-C9-C10-C11 -60°,1.54
3,C1-O2-C3-O4 -5°; C6-C7-S8-C9 -106°; C7-S8-C9-C10 56°; S8-C9-C10-C11 56°,1.78
4,C1-O2-C3-O4 3°; C6-C7-S8-C9 88°; C7-S8-C9-C10 65°; S8-C9-C10-C11 58°,1.88

**N[C@@H](CO)C(=O)OCc1ccccc1**

conformer,shape,relative energy (kcal/mol)
1,H15-N1-C2-C3 -86°; N1-C2-C3-O4 -55°; C2-C3-O4-H20 44°; N1-C2-C5-O6 -15°; C2-C5-O7-C8 174°; hydrogen bond O4-H···N1 2.21 Å,0.00
2,H15-N1-C2-C3 157°; N1-C2-C3-O4 -54°; C2-C3-O4-H20 43°; N1-C2-C5-O6 -13°; C2-C5-O7-C8 179°; hydrogen bond O4-H···N1 2.20 Å,0.24
3,H15-N1-C2-C3 -144°; N1-C2-C3-O4 57°; C2-C3-O4-H20 -47°; N1-C2-C5-O6 10°; C2-C5-O7-C8 178°; hydrogen bond O4-H···N1 2.26 Å,0.88
4,H15-N1-C2-C3 163°; N1-C2-C3-O4 -56°; C2-C3-O4-H20 43°; N1-C2-C5-O6 163°; C2-C5-O7-C8 -174°; hydrogen bond O4-H···N1 2.22 Å,1.64
5,H15-N1-C2-C3 -79°; N1-C2-C3-O4 -55°; C2-C3-O4-H20 41°; N1-C2-C5-O6 159°; C2-C5-O7-C8 -172°; hydrogen bond O4-H···N1 2.21 Å,1.66

**C=C(N(O)c1ccccc1)C(C)(C)C**

conformer,shape,relative energy (kcal/mol)
1,C1-C2-N3-O4 85°; C2-N3-O4-H17 119°; C2-N3-C5-C6 -52°; C1-C2-C11-C12 112°,0.00
2,C1-C2-N3-O4 89°; C2-N3-O4-H17 -59°; C2-N3-C5-C6 -47°; C1-C2-C11-C12 113°,0.43
3,C1-C2-N3-O4 122°; C2-N3-O4-H17 134°; C2-N3-C5-C6 101°; C1-C2-C11-C12 23°,0.49
4,C1-C2-N3-O4 -116°; C2-N3-O4-H17 60°; C2-N3-C5-C6 55°; C1-C2-C11-C12 -30°,1.52

**N#CCC#Cc1ccc(N)cc1**

conformer,shape,relative energy (kcal/mol)
1,C8-C9-N10-H17 158°,0.00
2,C8-C9-N10-H17 -25°,0.05